## Computed enthalpies of homolysis (isolated molecules, 298.15 K, ±0.4 kcal/mol)

### C=C(C)C1CN1

bond: radicals formed | enthalpy of homolysis (kcal/mol)
C-C: C=[C]C1CN1 + [CH3] (methyl radical) | 99.0
C-C: C=[C]C + [CH]1CN1 | 105.4
C-H: [CH]=C(C)C1CN1 + [H] (hydrogen atom) | 112.6
C-H: [CH2]C(=C)C1CN1 + [H] (hydrogen atom) | 88.2
C-H: C=C(C)[C]1CN1 + [H] (hydrogen atom) | 95.0
C-H: C=C(C)C1[CH]N1 + [H] (hydrogen atom) | 105.0
N-H: C=C(C)C1C[N]1 + [H] (hydrogen atom) | 94.7

### CC#CC1CN1

C-C: [CH3] (methyl radical) + [C]#CC1CN1 | 123.9
C-C: [C]#CC + [CH]1CN1 | 130.1
C-H: [CH2]C#CC1CN1 + [H] (hydrogen atom) | 90.2
C-H: CC#C[C]1CN1 + [H] (hydrogen atom) | 97.7
C-H: CC#CC1[CH]N1 + [H] (hydrogen atom) | 104.6
N-H: CC#CC1C[N]1 + [H] (hydrogen atom) | 95.5

### CC(=O)C1CN1

C-C: [CH3] (methyl radical) + O=[C]C1CN1 | 86.7
C-C: C[C]=O (acetyl radical) + [CH]1CN1 | 92.5
C-H: [CH2]C(=O)C1CN1 + [H] (hydrogen atom) | 96.2
C-H: CC(=O)[C]1CN1 + [H] (hydrogen atom) | 101.8
C-H: CC(=O)C1[CH]N1 + [H] (hydrogen atom) | 104.8
N-H: CC(=O)C1C[N]1 + [H] (hydrogen atom) | 97.0

### CC(=O)NC1CN1

C-C: [CH3] (methyl radical) + O=[C]NC1CN1 | 88.5
C-N: C[C]=O (acetyl radical) + [NH]C1CN1 | 90.2
C-N: CC([NH])=O + [CH]1CN1 | 103.0
C-H: [CH2]C(=O)NC1CN1 + [H] (hydrogen atom) | 98.4
N-H: CC(=O)[N]C1CN1 + [H] (hydrogen atom) | 101.2
C-H: CC(=O)N[C]1CN1 + [H] (hydrogen atom) | 102.2
C-H: CC(=O)NC1[CH]N1 + [H] (hydrogen atom) | 103.9
N-H: CC(=O)NC1C[N]1 + [H] (hydrogen atom) | 97.0

### CC(=O)OC1CN1

C-C: [CH3] (methyl radical) + O=[C]OC1CN1 | 93.5
C-O: C[C]=O (acetyl radical) + [O]C1CN1 | 84.1
C-O: CC([O])=O + [CH]1CN1 | 94.9
C-H: [CH2]C(=O)OC1CN1 + [H] (hydrogen atom) | 98.4
C-H: CC(=O)O[C]1CN1 + [H] (hydrogen atom) | 105.2
C-H: CC(=O)OC1[CH]N1 + [H] (hydrogen atom) | 103.8
N-H: CC(=O)OC1C[N]1 + [H] (hydrogen atom) | 96.6

### CC(C)C1CN1

C-C: [CH3] (methyl radical) + C[CH]C1CN1 | 87.0
C-C: C[CH]C (isopropyl radical) + [CH]1CN1 | 95.3
C-H: [CH2]C(C)C1CN1 + [H] (hydrogen atom) | 101.7
C-H: C[C](C)C1CN1 + [H] (hydrogen atom) | 95.7
C-H: CC(C)[C]1CN1 + [H] (hydrogen atom) | 103.8
C-H: CC(C)C1[CH]N1 + [H] (hydrogen atom) | 104.7
N-H: CC(C)C1C[N]1 + [H] (hydrogen atom) | 94.4

### CC1CN1

C-C: [CH3] (methyl radical) + [CH]1CN1 | 96.7
C-H: [CH2]C1CN1 + [H] (hydrogen atom) | 98.6
C-H: C[C]1CN1 + [H] (hydrogen atom) | 103.2
C-H: CC1[CH]N1 + [H] (hydrogen atom) | 104.7
N-H: CC1C[N]1 + [H] (hydrogen atom) | 94.3

### CP(C)C1CN1

C-P: [CH3] (methyl radical) + C[P]C1CN1 | 74.5
C-P: C[P]C + [CH]1CN1 | 79.3
C-H: [CH2]P(C)C1CN1 + [H] (hydrogen atom) | 99.0
C-H: CP(C)[C]1CN1 + [H] (hydrogen atom) | 98.8
C-H: CP(C)C1[CH]N1 + [H] (hydrogen atom) | 104.8
N-H: CP(C)C1C[N]1 + [H] (hydrogen atom) | 93.8